**Calculated enthalpies of isomers (gas phase, 298.15 K, machine-learned potential, ±1.1 kJ/mol)**

**C8H15NOSi**

| isomer | relative enthalpy (kJ/mol) |
| --- | --- |
| C=C/C=C(/N)C(=O)[Si](C)(C)C | 25 |
| C=C/C=C(\N)C(=O)[Si](C)(C)C | 0 |

**C5H10F3N7O5S2**

| isomer | relative enthalpy (kJ/mol) |
| --- | --- |
| N[C@H](CO)N(N)[C@](Oc1nnsn1)(OC(F)(F)F)S(N)(=O)=O | 14 |
| N[C@H](CO)N(N)[C@@](Oc1nnsn1)(OC(F)(F)F)S(N)(=O)=O | 0 |